# Calculated tautomeric equilibria (gas phase, 298.15 K, machine-learned potential, ±1.9 kJ/mol)

tautomer A	tautomer B	ΔH (A to B) (kJ/mol)	ΔG (A to B) (kJ/mol)
CC(C)CNC(=O)NCF	CC(C)CNC(O)=NCF	61	61
CC(C)CNC(=O)NCF	CC(C)CN=C(O)NCF	71	73
CCC(=O)c1cccc(C(C)C)c1	CC=C(O)c1cccc(C(C)C)c1	48	46